Calculated reaction energies (isolated molecules, 298.15 K, ±3 kJ/mol)

{"reaction": "CC1CC(C)C(=O)O1 + chlorine (ClCl) -> CC1CC(C)(Cl)C(=O)O1 + hydrogen chloride (Cl)", "type": "chlorination of a saturated carbon", "delta_h_kj_per_mol": -122.0}
{"reaction": "CN(C)c1nccs1 + nitric acid (O[N+](=O)[O-]) -> CN(C)c1nc([N+](=O)[O-])cs1 + water (O)", "type": "nitration of the aromatic ring with nitric acid", "delta_h_kj_per_mol": -118.0}
{"reaction": "CC(O)=CC1CO1 + hydrogen ([H][H]) -> CC(O)CC1CO1", "type": "hydrogenation of the C=C bond", "delta_h_kj_per_mol": -90.3}
{"reaction": "NC(=O)C=CC1CCC1 + water (O) -> NC(=O)CC(O)C1CCC1", "type": "addition of water to the C=C bond", "delta_h_kj_per_mol": -50.9}
{"reaction": "CS(=O)CC(=O)C=CO + water (O) -> CS(=O)CC(=O)C(O)CO", "type": "addition of water to the C=C bond", "delta_h_kj_per_mol": 3.3}
{"reaction": "CSCC1CCCOC1 + chlorine (ClCl) -> CSCC1COCC(Cl)C1 + hydrogen chloride (Cl)", "type": "chlorination of a saturated carbon", "delta_h_kj_per_mol": -131.2}
{"reaction": "CC(O)O + methane (C) -> ethane (CC) + OCO", "type": "exchange of groups with methane", "delta_h_kj_per_mol": 35.1}
{"reaction": "C=C(C)C=CCl + ethylene (C=C) -> CC1=CC(Cl)CCC1", "type": "Diels-Alder reaction with ethylene", "delta_h_kj_per_mol": -180.4}
{"reaction": "N=CC[SiH3] + chlorine (ClCl) -> N=CC([SiH3])Cl + hydrogen chloride (Cl)", "type": "chlorination of a saturated carbon", "delta_h_kj_per_mol": -108.4}
{"reaction": "C#CCC=CCC=O + methylamine (CN) -> C#CCC=CCC=NC + water (O)", "type": "imine formation with methylamine", "delta_h_kj_per_mol": -22.0}
{"reaction": "NC(=O)CC(O)C(O)F -> NC(=O)CC(O)=CF + water (O)", "type": "loss of water", "delta_h_kj_per_mol": 82.7}